## Reaction energies (computed, gas phase, 298.15 K, ±0.4 to 1 kcal/mol)

{"reaction": "Fc1ccc2cc(Cc3ccccc3)oc2c1 + nitric acid (O[N+](=O)[O-]) ⇌ O=[N+]([O-])c1ccc(Cc2cc3ccc(F)cc3o2)cc1 + water (O)", "heat_of_reaction_kcal_per_mol": -30.2}
{"reaction": "O=C(O)c1cnc2c3c(ccc2n1)CCN3 + nitric acid (O[N+](=O)[O-]) ⇌ O=C(O)c1nc2ccc3c(c2nc1[N+](=O)[O-])NCC3 + water (O)", "heat_of_reaction_kcal_per_mol": -20.6}
{"reaction": "C[Si](C)(C)c1ccc(-c2ccco2)s1 + chlorine (ClCl) ⇌ C[Si](C)(C)c1ccc(-c2cc(Cl)co2)s1 + hydrogen chloride (Cl)", "heat_of_reaction_kcal_per_mol": -26.0}
{"reaction": "ClCc1ccc(Oc2ccccc2)[nH]1 + methane (C) ⇌ chloromethane (CCl) + Cc1ccc(Oc2ccccc2)[nH]1", "heat_of_reaction_kcal_per_mol": 3.8}
{"reaction": "CCSCCO ⇌ C=CSCC + water (O)", "heat_of_reaction_kcal_per_mol": 9.1}
{"reaction": "NS(=O)(=O)c1cn[nH]n1 + nitric acid (O[N+](=O)[O-]) ⇌ NS(=O)(=O)c1n[nH]nc1[N+](=O)[O-] + water (O)", "heat_of_reaction_kcal_per_mol": -19.4}
{"reaction": "CS(=O)(=O)c1cccc(C(=O)O)c1 + chlorine (ClCl) ⇌ O=C(O)c1cccc(S(=O)(=O)CCl)c1 + hydrogen chloride (Cl)", "heat_of_reaction_kcal_per_mol": -23.1}
{"reaction": "CSc1nc2ccc(S(C)(=O)=O)cc2[nH]1 + hydrogen peroxide (OO) ⇌ CS(=O)c1nc2ccc(S(C)(=O)=O)cc2[nH]1 + water (O)", "heat_of_reaction_kcal_per_mol": -47.7}